# Bonds broken and formed, computed (gas phase, 298.15 K, bond dissociation enthalpies in kJ/mol, from a machine-learned potential, ±1.9 kJ/mol)

O=[N+]([O-])COCF + hydrogen chloride (Cl) → O=[N+]([O-])CCl + OCF
Broken: C-O in O=[N+]([O-])COCF 348, Cl-H in hydrogen chloride (Cl) 431
Formed: C-Cl in O=[N+]([O-])CCl 323, O-H in OCF 436
ΔH = 779 - 759 = 20 kJ/mol

OCCOCC(F)(F)F + hydrogen chloride (Cl) → OCCCl + OCC(F)(F)F
Broken: C-O in OCCOCC(F)(F)F 368, Cl-H in hydrogen chloride (Cl) 431
Formed: C-Cl in OCCCl 360, O-H in OCC(F)(F)F 450
ΔH = 799 - 810 = -11 kJ/mol

OCCOCCO + methane (C) → methanol (CO) + CCOCCO
Broken: O-C in OCCOCCO 401, C-H in methane (C) 438
Formed: O-C in methanol (CO) 384, C-H in CCOCCO 429
ΔH = 839 - 813 = 26 kJ/mol